Cube of single atoms of Cl and Na, Na9Cl9, calculated

Start (Å):
Na (2.91, -0.08, 0.07); Cl (5.67, -0.08, -0.05); Na (5.92, 2.50, -0.14); Cl (5.95, 5.29, 0.03); Na (3.72, 5.98, -0.07); Cl (0.94, 5.88, -0.01); Na (0.07, 4.04, -0.04); Cl (0.09, -0.03, 4.50); Na (4.01, 0.10, 5.94); Cl (5.96, 0.83, 5.88); Na (5.95, 3.70, 5.90); Cl (5.30, 5.94, 5.86); Na (2.40, 5.90, 6.03); Cl (-0.03, 5.56, 5.95); Na (-0.01, 2.83, 5.92); Cl (5.93, -0.01, 2.99); Na (5.94, 6.01, 3.00); Cl (0.04, 5.89, 2.87)

Relaxed: Na9Cl9
Energy released: 314 kcal/mol, ±2%

---

House of single atoms of B, B16

Start (Å):
B (-3.35, -0.06, 0.05); B (-1.81, 0.00, -0.03); B (-0.15, 0.06, 0.03); B (1.42, 0.00, -0.02); B (2.98, -0.10, -0.09); B (3.30, 1.11, -0.02); B (3.41, 2.76, -0.05); B (3.37, 4.28, 0.06); B (2.43, 5.43, -0.01); B (1.40, 6.71, 0.09); B (0.10, 7.67, 0.02); B (-0.96, 7.04, 0.01); B (-2.08, 5.77, -0.01); B (-3.23, 4.73, 0.09); B (-3.39, 3.21, 0.07); B (-3.35, 1.65, -0.09)

Relaxed: B16
Energy released: 145 kcal/mol, ±2%

Relaxed positions (Å):
B (-3.15, -0.09, 0.03); B (-1.70, 0.36, 0.01); B (-0.11, 0.43, -0.02); B (1.46, 0.21, -0.04); B (2.87, -0.37, -0.08); B (3.01, 1.14, -0.04); B (3.17, 2.71, 0.01); B (3.21, 4.28, 0.04); B (2.84, 5.76, 0.06); B (1.70, 6.77, 0.06); B (0.18, 7.12, 0.04); B (-1.37, 6.92, 0.01); B (-2.60, 6.02, -0.00); B (-3.10, 4.58, -0.00); B (-3.18, 3.01, 0.01); B (-3.15, 1.43, 0.02)

---

House of single atoms of H, Na and O, Na6H4O5

Start (Å):
Na (-1.82, -0.04, 0.01); O (-0.21, 0.08, 0.05); Na (1.42, -0.04, -0.08); O (3.10, -0.06, 0.03); Na (3.37, 1.25, 0.02); Na (3.47, 2.72, 0.01); O (3.45, 4.38, -0.01); H (2.58, 5.64, 0.06); H (1.27, 6.84, 0.00); Na (0.06, 7.80, -0.08); O (-0.97, 7.02, -0.01); H (-2.24, 5.93, 0.00); H (-3.28, 4.77, -0.06); Na (-3.42, 3.19, 0.06); O (-3.44, 1.62, 0.02)

Relaxed: Na6H4O5
Energy released: 39.2 eV, ±2%

Relaxed positions (Å):
Na -2.31 0.07 -0.21
O -0.55 -1.17 -0.01
Na 1.52 -0.47 -0.13
O 3.08 0.94 -0.13
Na 5.03 0.57 0.11
Na 2.34 2.89 -0.21
O 2.54 5.07 0.57
H 1.70 5.47 0.29
H 3.19 5.75 0.37
Na 0.02 6.28 -2.07
O -2.70 6.09 0.82
H -3.40 6.73 0.90
H -1.93 6.59 0.50
Na -2.26 4.17 -0.36
O -2.93 2.12 -0.43

---

Spiral of single atoms of H, H28

Start (Å):
H -0.95 0.03 -0.05
H -0.69 -0.93 -0.03
H 0.02 -1.41 -0.04
H 0.98 -1.19 0.02
H 1.68 -0.56 0.04
H 1.92 0.37 0.01
H 1.59 1.29 0.06
H 0.89 1.99 -0.03
H 0.14 2.28 -0.08
H -0.98 2.14 -0.08
H -1.70 1.76 0.09
H -2.35 1.00 0.03
H -2.68 0.26 0.02
H -2.76 -0.73 -0.04
H -2.42 -1.66 -0.02
H -1.81 -2.43 0.05
H -1.12 -2.90 -0.01
H -0.11 -3.17 -0.05
H 0.89 -3.11 -0.09
H 1.70 -2.81 0.00
H 2.58 -2.26 -0.06
H 3.12 -1.60 -0.04
H 3.50 -0.79 0.00
H 3.55 0.25 -0.03
H 3.57 1.06 0.07
H 3.19 1.99 0.06
H 2.74 2.65 0.06
H 2.07 3.42 -0.10

Relaxed: 13 H2 and 2 H
Energy released: 15.5 eV, ±2%

Relaxed positions (Å):
H (-3.16, 0.21, -0.25); H (-2.61, -0.27, -0.30); H (-0.68, -2.73, -0.31); H (2.50, -1.54, 0.14); H (3.23, -1.67, 0.22); H (3.04, 1.40, 0.23); H (3.40, 2.04, 0.33); H (1.09, 4.54, -0.07); H (0.42, 4.86, -0.11); H (-3.10, 4.40, 0.02); H (-3.72, 4.03, 0.19); H (-6.08, 1.51, 0.07); H (-6.17, 0.77, 0.10); H (-6.04, -2.55, -0.08); H (-5.38, -2.21, -0.12); H (-3.60, -4.83, 0.06); H (-2.99, -5.25, 0.03); H (0.10, -5.49, -0.21); H (0.43, -6.15, -0.21); H (3.31, -5.14, -0.03); H (4.02, -5.36, 0.01); H (6.17, -3.12, 0.01); H (6.50, -2.46, 0.02); H (6.96, 0.63, -0.00); H (6.64, 1.30, 0.02); H (5.42, 4.15, 0.02); H (3.76, 6.79, -0.02); H (3.08, 7.08, -0.01)

---

Star of single atoms of C and N, C8N12

Start (Å):
N -0.46 3.71 0.03
N -0.91 2.42 0.06
C -1.30 0.88 -0.05
C -1.78 -0.53 -0.00
N -2.23 -1.95 0.02
N -2.61 -3.25 -0.01
N -1.30 -2.91 0.00
C -0.12 -1.98 -0.03
N 1.11 -1.19 0.04
N 2.24 -0.30 -0.07
C 3.43 0.52 0.03
C 4.75 1.42 -0.03
N 2.31 1.60 -0.02
C 0.80 1.58 0.04
N -2.26 1.66 0.20
N -3.64 1.63 -0.06
C -3.49 0.52 -0.01
C 1.34 -3.02 -0.06
N 2.47 -3.74 -0.09
N 2.23 -2.01 0.12

Relaxed: C8N10 and N2
Energy released: 3555 kJ/mol, ±2%

Relaxed positions (Å):
N -1.33 3.94 0.05
N -1.92 3.01 0.08
C -3.84 0.08 0.06
C -2.67 -0.37 0.09
N -1.45 -0.69 0.09
N -1.21 -2.05 0.28
N 0.04 -2.25 0.23
C 1.18 -2.52 0.35
N 3.29 -1.11 0.16
N 4.38 -0.31 0.21
C 4.11 0.98 0.12
C 5.17 1.82 0.41
N 2.89 1.53 -0.22
C 1.86 2.03 -0.50
N -4.92 0.73 0.00
N -6.05 0.00 0.13
C -7.14 -0.43 0.21
C 2.34 -3.01 -0.36
N 2.34 -4.16 -0.88
N 3.51 -2.19 -0.43

Heated to 2200 K, 1.5 ps at each temperature: C4N3, C2N2, C2N and 3 N2 (nitrogen)

---

Star of single atoms of K, K20

Start (Å):
K -0.95 7.82 0.04
K -1.92 4.84 0.05
K -2.90 1.83 -0.05
K -3.91 -1.15 0.07
K -4.76 -4.07 0.01
K -5.74 -6.84 0.07
K -2.83 -6.15 -0.03
K -0.36 -4.32 -0.11
K 2.25 -2.47 -0.06
K 4.70 -0.75 -0.08
K 7.26 1.07 -0.01
K 9.65 2.94 -0.00
K 4.61 3.35 -0.04
K 1.61 3.43 -0.07
K -4.68 3.18 -0.05
K -7.81 3.26 0.05
K -7.19 1.09 0.01
K 2.76 -6.25 0.11
K 5.35 -7.91 0.02
K 4.84 -4.02 -0.05

Relaxed: K20
Energy released: 415 kcal/mol, ±2%

Heated to 2200 K, 1.5 ps at each temperature: K5, K4, 4 K2 and 3 K